## Calculated tautomeric equilibria (isolated molecules, 298.15 K, ±0.5 kcal/mol)

tautomer A: tautomer B, ΔH (A to B) (kcal/mol), ΔG (A to B) (kcal/mol)
- O=P(O)(O)CC=CC=[N+]([O-])O: O=[N+]([O-])CC=CCP(=O)(O)O, -8.3, -7.5